Effects of one substituent (computed, gas phase, 298.15 K, ±0.6 kcal/mol)

Bond dissociation enthalpy:

substituent,molecule,product,bond dissociation enthalpy (kcal/mol)
phenyl,O=C(NCc1ccccc1)NCC1CC1,[NH]C(=O)NCC1CC1 + [CH2]c1ccccc1,78.3
cyano,N#CCNC(=O)NCC1CC1,[CH2]C#N + [NH]C(=O)NCC1CC1,80.2
carboxy,O=C(O)CNC(=O)NCC1CC1,[CH2]C(=O)O + [NH]C(=O)NCC1CC1,86.2
carbamoyl,NC(=O)CNC(=O)NCC1CC1,[CH2]C(N)=O + [NH]C(=O)NCC1CC1,89.2
ethyl,CCCNC(=O)NCC1CC1,[CH2]CC + [NH]C(=O)NCC1CC1,90.1

Deprotonation enthalpy:

substituent,molecule,product,deprotonation enthalpy (kcal/mol)
formyl,CCCCC=O,CCC[CH-]C=O,363.7
methylsulfonyl,CCCCS(C)(=O)=O,CCC[CH-]S(C)(=O)=O,368.8
methoxycarbonyl,CCCCC(=O)OC,CCC[CH-]C(=O)OC,371.4
carbamoyl,CCCCC(N)=O,CCC[CH-]C(N)=O,374.7
cyano,CCCCC#N,CCC[CH-]C#N,375.2

substituent,molecule,product,deprotonation enthalpy (kcal/mol)
methylsulfonyl,CS(=O)(=O)CC(N)(C#N)c1ccc(N)cc1,CS(=O)(=O)CC([NH-])(C#N)c1ccc(N)cc1,362.1
cyclopropyl,N#CC(N)(CC1CC1)c1ccc(N)cc1,N#CC([NH-])(CC1CC1)c1ccc(N)cc1,374.2
methoxy,COCC(N)(C#N)c1ccc(N)cc1,COCC([NH-])(C#N)c1ccc(N)cc1,374.3
methyl,CCC(N)(C#N)c1ccc(N)cc1,CCC([NH-])(C#N)c1ccc(N)cc1,374.8
H,CC(N)(C#N)c1ccc(N)cc1,CC([NH-])(C#N)c1ccc(N)cc1,374.9